# Reaction enthalpies from bond strengths (computed, gas phase, 298.15 K, bond dissociation enthalpies in kJ/mol, machine-learned potential, ±2 kJ/mol)

CC(C)(C)CC=Cc1cccc(F)c1 + O (water) → CC(C)(C)CO + C=Cc1cccc(F)c1; broken C-C in CC(C)(C)CC=Cc1cccc(F)c1 426.7, O-H in O (water) 496.4; formed C-O in CC(C)(C)CO 397.2, C-H in C=Cc1cccc(F)c1 464.4; ΔH 923.1 - 861.6 = 61.5 kJ/mol

NC(=O)N1CCC(C=O)CC1=O + OO (hydrogen peroxide) → NC(=O)N1CCC(O)CC1=O + O=CO (formic acid); broken C-C in NC(=O)N1CCC(C=O)CC1=O 333.4, O-O in OO (hydrogen peroxide) 209.5; formed C-O in NC(=O)N1CCC(O)CC1=O 391.5, C-O in O=CO (formic acid) 456.8; ΔH 542.9 - 848.3 = -305.4 kJ/mol